## Ladder cut from lithium fluoride, Li13F13, calculated

Root-mean-square spreads of the atoms along three axes (Å): as cut 3.7 × 3.0 × 0.0, relaxed 3.6 × 2.0 × 0.4

Energy released: 19.5 eV, ±2%

As cut (Å):
Li -3.88 -0.01 -0.01
F -3.91 -0.01 1.97
Li -3.92 -0.02 3.93
F -3.92 0.01 5.91
Li -3.92 0.02 7.86
F -3.92 0.03 9.81
Li -3.95 -0.01 11.75
Li -1.95 -0.01 1.95
Li -1.93 -0.04 5.90
Li -1.98 0.02 9.81
F 0.02 0.02 1.94
F 0.03 -0.02 5.87
F -0.01 0.01 9.80
F 1.93 -0.02 0.02
Li 1.97 -0.01 1.96
F 1.96 -0.03 3.94
Li 1.97 0.02 5.84
F 1.95 0.04 7.86
Li 1.92 -0.00 9.85
F 1.98 0.01 11.80
Li 3.94 0.00 0.03
F 3.94 -0.01 1.96
Li 3.95 -0.03 3.88
F 3.91 0.01 5.86
Li 3.90 0.01 7.85
F 3.93 -0.03 9.83

Relaxed (Å):
Li -2.51 -0.38 1.74
F -2.64 -0.52 3.43
Li -2.37 -0.43 5.16
F -2.44 0.25 6.79
Li -2.43 0.47 8.52
F -2.90 0.22 10.18
Li -2.88 -0.02 11.90
Li -0.58 -0.63 3.27
Li -0.59 0.16 6.81
Li -1.00 -0.01 10.51
F -0.84 -0.42 1.44
F -0.54 -0.67 5.12
F -0.54 0.37 8.79
F 2.06 0.41 0.09
Li 0.89 0.04 1.29
F 1.25 -0.18 3.12
Li 1.23 -0.04 5.00
F 1.05 0.86 6.62
Li 1.21 0.88 8.44
F -1.24 -0.21 12.21
Li 3.64 0.12 0.60
F 4.21 -0.39 2.09
Li 3.14 -0.44 3.44
F 3.00 -0.34 5.21
Li 2.95 0.33 6.84
F 2.87 0.53 8.56